**Computed reaction energies (gas phase, 298.15 K, machine-learned potential, ±3 kJ/mol)**

reaction: type; ΔH (kJ/mol); Gibbs energy of reaction (kJ/mol)
Nc1ccc(C(=O)C2CO2)cc1 + CN → CN=C(c1ccc(N)cc1)C1CO1 + O: imine formation with methylamine; -1; 5
Nc1ccc(C(=O)C2CO2)cc1 + [H][H] → Nc1ccc(C(O)C2CO2)cc1: hydrogenation of the C=O bond; -65; -27
Nc1ccc(C(=O)C2CO2)cc1 + ClCl → Nc1ccc(C(=O)C2CO2)cc1Cl + Cl: chlorination of the aromatic ring; -126; -123
Nc1ccc(C(=O)C2CO2)cc1 + ClCl → Nc1ccc(C(=O)C2OC2Cl)cc1 + Cl: chlorination of a saturated carbon; -128; -124